One bond to hydrogen stretched or pressed, calculated positions (nm) and forces (kJ/mol/nm, ±9). Atoms in the order of the SMILES, hydrogens last

| molecule | bond | relaxed length (nm) | length (nm) | force on H, away from its neighbour (kJ/mol/nm) | energy above the relaxed shape (kJ/mol) |
| --- | --- | --- | --- | --- | --- |
| CC(=O)O[C@H](CCC(=O)O)B(O)O | C1–H16 | 0.1090 | 0.1003 | 3559 | 14.1 |
| CO/C=C/C=C/C=C/OC(F)(F)F | C7–H21 | 0.1083 | 0.1300 | -4021 | 53.5 |

CC(=O)O[C@H](CCC(=O)O)B(O)O

| atom | x (nm) | y (nm) | z (nm) | Fx (kJ/mol/nm) | Fy (kJ/mol/nm) | Fz (kJ/mol/nm) |
| --- | --- | --- | --- | --- | --- | --- |
| C1 | -0.0881 | -0.2944 | -0.0379 | 2671 | -1538 | 1325 |
| C2 | 0.0277 | -0.1995 | -0.0388 | 90 | -49 | 12 |
| O3 | 0.1264 | -0.2093 | -0.1074 | -12 | 13 | 5 |
| O4 | 0.0081 | -0.0972 | 0.0458 | -16 | -6 | -2 |
| C5 | 0.1146 | 0.0019 | 0.0466 | -15 | 20 | 23 |
| C6 | 0.0633 | 0.1144 | 0.1356 | 0 | -19 | -8 |
| C7 | -0.0482 | 0.1999 | 0.0737 | -5 | 12 | 4 |
| C8 | -0.1678 | 0.1189 | 0.0322 | 18 | 8 | -51 |
| O9 | -0.1906 | 0.0800 | -0.0801 | -5 | 6 | 33 |
| O10 | -0.2501 | 0.0929 | 0.1346 | -24 | -21 | -1 |
| B11 | 0.1562 | 0.0476 | -0.1008 | 30 | 8 | -31 |
| O12 | 0.2886 | 0.0725 | -0.1202 | -25 | -1 | -1 |
| O13 | 0.0676 | 0.0767 | -0.1994 | -1 | -11 | 9 |
| H14 | -0.0637 | -0.3817 | -0.0973 | 51 | -36 | 27 |
| H15 | -0.1126 | -0.3231 | 0.0640 | 55 | -35 | 22 |
| H16 | -0.1678 | -0.2479 | -0.0771 | -2838 | 1639 | -1389 |
| H17 | 0.2014 | -0.0439 | 0.0943 | 2 | -6 | 0 |
| H18 | 0.1470 | 0.1804 | 0.1582 | 11 | 6 | 3 |
| H19 | 0.0288 | 0.0720 | 0.2300 | 0 | 2 | -7 |
| H20 | -0.0809 | 0.2738 | 0.1466 | 2 | 0 | 1 |
| H21 | -0.0116 | 0.2515 | -0.0148 | -7 | -5 | 5 |
| H22 | -0.3214 | 0.0380 | 0.0995 | 16 | 10 | 11 |
| H23 | 0.3053 | 0.1047 | -0.2091 | -1 | -3 | 11 |
| H24 | -0.0255 | 0.0678 | -0.1749 | 4 | 7 | -1 |

CO/C=C/C=C/C=C/OC(F)(F)F

| atom | x (nm) | y (nm) | z (nm) | Fx (kJ/mol/nm) | Fy (kJ/mol/nm) | Fz (kJ/mol/nm) |
| --- | --- | --- | --- | --- | --- | --- |
| C1 | 0.2927 | 0.0321 | 0.3750 | -1 | -2 | -9 |
| O2 | 0.1610 | 0.0078 | 0.4211 | 32 | 4 | 12 |
| C3 | 0.0665 | -0.0040 | 0.3259 | -29 | -3 | -12 |
| C4 | 0.0824 | 0.0044 | 0.1927 | -2 | 12 | -24 |
| C5 | -0.0301 | -0.0101 | 0.1031 | 44 | 6 | 5 |
| C6 | -0.0215 | -0.0024 | -0.0312 | -204 | -44 | 173 |
| C7 | -0.1353 | -0.0171 | -0.1189 | -3158 | -603 | 1512 |
| C8 | -0.1252 | -0.0090 | -0.2515 | -295 | -57 | 41 |
| O9 | -0.2390 | -0.0243 | -0.3296 | 7 | 6 | -10 |
| C10 | -0.2200 | -0.0156 | -0.4623 | 0 | -1 | -21 |
| F11 | -0.3365 | -0.0320 | -0.5215 | -1 | 5 | 7 |
| F12 | -0.1356 | -0.1086 | -0.5076 | 9 | -5 | -3 |
| F13 | -0.1698 | 0.1027 | -0.4986 | 0 | 4 | -4 |
| H14 | 0.3552 | 0.0386 | 0.4633 | -3 | -1 | 9 |
| H15 | 0.2974 | 0.1257 | 0.3192 | -5 | 0 | 3 |
| H16 | 0.3269 | -0.0496 | 0.3113 | 2 | -2 | 2 |
| H17 | -0.0305 | -0.0223 | 0.3700 | -2 | 0 | -3 |
| H18 | 0.1795 | 0.0228 | 0.1489 | 6 | -3 | 3 |
| H19 | -0.1272 | -0.0282 | 0.1480 | -12 | -3 | -11 |
| H20 | 0.0751 | 0.0157 | -0.0770 | -7 | 3 | -45 |
| H21 | -0.2522 | -0.0391 | -0.0664 | 3598 | 682 | -1660 |
| H22 | -0.0331 | 0.0089 | -0.3050 | 20 | 3 | 37 |